Calculated enthalpies of isomers (gas phase, 298.15 K)

**C15H15N (±0.011 eV)**

| isomer | ΔH relative to the lowest isomer listed (eV) |
| --- | --- |
| C/C(=C/c1ccc(N)cc1)c1ccccc1 | 0.000 |
| C/C(=C\c1ccc(N)cc1)c1ccccc1 | 0.010 |

**C9H15Cl (±0.009 eV)**

| isomer | ΔH relative to the lowest isomer listed (eV) |
| --- | --- |
| C=C[C@@H]1CC[C@@H](C)C[C@H]1Cl | 0.000 |
| C=C[C@@H]1CC[C@@H](C)C[C@@H]1Cl | 0.005 |
| C=C[C@@H]1CC[C@H](C)C[C@@H]1Cl | 0.080 |
| C=C[C@@H]1CC[C@H](C)C[C@H]1Cl | 0.080 |

**C12H8F3N3O3S (±0.04 eV)**

| isomer | ΔH relative to the lowest isomer listed (eV) |
| --- | --- |
| O=C(NS(=O)(=O)c1ccnnc1)c1ccccc1C(F)(F)F | 0.000 |
| O=S(=O)(c1cccc(OC(F)(F)F)c1)c1nnc2c(n1)CC2 | 1.794 |

**C11H16BrN4O3PSi (±0.013 eV)**

| isomer | ΔH relative to the lowest isomer listed (eV) |
| --- | --- |
| C[P@@](c1ccc2nn[nH]c2c1)[C@H](O)[Si](C)(C)[C@H](Br)[N+](=O)[O-] | 0.000 |
| C[P@@](c1ccc2nn[nH]c2c1)[C@@H](O)[Si](C)(C)[C@@H](Br)[N+](=O)[O-] | 0.034 |
| C[P@@](c1ccc2nn[nH]c2c1)[C@@H](O)[Si](C)(C)[C@H](Br)[N+](=O)[O-] | 0.036 |
| C[P@@](c1ccc2nn[nH]c2c1)[C@H](O)[Si](C)(C)[C@@H](Br)[N+](=O)[O-] | 0.051 |

**C10H16O (±0.009 eV)**

| isomer | ΔH relative to the lowest isomer listed (eV) |
| --- | --- |
| CC(C)(C)[C@@H]1C=C([C@H]2CO2)C1 | 0.000 |
| CC(C)(C)[C@@H]1C=C([C@@H]2CO2)C1 | 0.004 |

**C8H13NO3 (±0.01 eV)**

| isomer | ΔH relative to the lowest isomer listed (eV) |
| --- | --- |
| C=C[C@@H](C[C@H](C=C)[N+](=O)[O-])OC | 0.000 |
| C=C[C@H](C[C@H](C=C)OC)[N+](=O)[O-] | 0.084 |

**C19H20FNO2 (±0.014 eV)**

| isomer | ΔH relative to the lowest isomer listed (eV) |
| --- | --- |
| CCOc1c(C#C[C@@H]2CCC[C@@H](O)C2)c(F)cc2cccnc12 | 0.000 |
| CCOc1c(C#C[C@@H]2CCC[C@H](O)C2)c(F)cc2cccnc12 | 0.033 |

**C10H14N2O3S (±0.011 eV)**

| isomer | ΔH relative to the lowest isomer listed (eV) |
| --- | --- |
| CO/C(CS(C)(=O)=O)=N/Cc1ccncc1 | 0.000 |
| CO/C(CS(C)(=O)=O)=N\Cc1ccncc1 | 0.089 |